Bond lengths and angles, calculated (gas phase, atoms numbered as in the SMILES, hydrogens last)

COC/C(=N/O)c1ccc(C#N)cc1:

bond: length (Å)
- C1-O2: 1.416
- O2-C3: 1.414
- C3-C4: 1.511
- C4=N5: 1.284
- N5-O6: 1.396
- C4-C7: 1.481
- C7:C8: 1.399
- C8:C9: 1.387
- C9:C10: 1.395
- C10-C11: 1.435
- C11#N12: 1.158
- C10:C13: 1.396
- C13:C14: 1.385
- C14:C7: 1.399

angle: value (degrees)
- C1-O2-C3: 112.6
- O2-C3-C4: 112.8
- C3-C4-N5: 113.4
- C3-C4-C7: 119.4
- N5-C4-C7: 127.3
- C4-N5-O6: 113.7
- C4-C7-C8: 119.0
- C4-C7-C14: 121.8
- C8-C7-C14: 119.1
- C7-C8-C9: 120.6
- C8-C9-C10: 119.8
- C9-C10-C11: 120.0
- C9-C10-C13: 120.1
- C11-C10-C13: 119.9

COC/C(=N/O)c1ccc(N)cc1:

bond: length (Å)
- C1-O2: 1.414
- O2-C3: 1.416
- C3-C4: 1.514
- C4=N5: 1.287
- N5-O6: 1.401
- C4-C7: 1.474
- C7:C8: 1.402
- C8:C9: 1.385
- C9:C10: 1.397
- C10-N11: 1.391
- C10:C12: 1.396
- C12:C13: 1.385
- C13:C7: 1.402

angle: value (degrees)
- C1-O2-C3: 112.6
- O2-C3-C4: 113.5
- C3-C4-N5: 111.8
- C3-C4-C7: 119.3
- N5-C4-C7: 128.9
- C4-N5-O6: 114.0
- C4-C7-C8: 123.4
- C4-C7-C13: 118.9
- C8-C7-C13: 117.7
- C7-C8-C9: 121.0
- C8-C9-C10: 120.9
- C9-C10-N11: 120.7
- C9-C10-C12: 118.5
- N11-C10-C12: 120.8

COC/C(=N\O)c1ccc(N)cc1:

bond: length (Å)
- C1-O2: 1.415
- O2-C3: 1.416
- C3-C4: 1.513
- C4=N5: 1.285
- N5-O6: 1.405
- C4-C7: 1.475
- C7:C8: 1.400
- C8:C9: 1.383
- C9:C10: 1.399
- C10-N11: 1.394
- C10:C12: 1.394
- C12:C13: 1.388
- C13:C7: 1.396

angle: value (degrees)
- C1-O2-C3: 112.2
- O2-C3-C4: 112.0
- C3-C4-N5: 124.1
- C3-C4-C7: 119.3
- N5-C4-C7: 116.6
- C4-N5-O6: 112.7
- C4-C7-C8: 121.2
- C4-C7-C13: 120.7
- C8-C7-C13: 118.1
- C7-C8-C9: 121.0
- C8-C9-C10: 120.6
- C9-C10-N11: 120.5
- C9-C10-C12: 118.6
- N11-C10-C12: 120.8